Proton affinities of NCc1nc(Cl)cs1, computed (isolated molecules, 298.15 K, machine-learned potential, ±0.02 eV)

| ion formed | atom | proton affinity (eV) |
| --- | --- | --- |
| NCc1[nH+]c(Cl)cs1 | N | 9.567 |
| [NH3+]Cc1nc(Cl)cs1 | N | 9.426 |